**Calculated bond strengths of O=C(Cc1ccc(F)cc1)CC(O)c1cccs1 (isolated molecules, 298.15 K, ±0.7 kcal/mol)**

bond	radicals formed	bond dissociation enthalpy (kcal/mol)
C-F	O=C(Cc1cc[c]cc1)CC(O)c1cccs1 + fluorine atom ([F])	126.8
C-H	O=C(Cc1ccc(F)cc1)CC(O)c1cc[c]s1 + hydrogen atom ([H])	117.7
C-H	O=C(Cc1ccc(F)cc1)CC(O)c1[c]ccs1 + hydrogen atom ([H])	116.3
C-H	O=C(Cc1c[c]c(F)cc1)CC(O)c1cccs1 + hydrogen atom ([H])	115.3
C-H	O=C(Cc1ccc(F)cc1)CC(O)c1c[c]cs1 + hydrogen atom ([H])	115.3
C-H	O=C(Cc1[c]cc(F)cc1)CC(O)c1cccs1 + hydrogen atom ([H])	113.4
O-H	[O]C(CC(=O)Cc1ccc(F)cc1)c1cccs1 + hydrogen atom ([H])	107.8
C-C	O=C(C[CH]O)Cc1ccc(F)cc1 + [c]1cccs1	105.1
C-C	[CH2]C(=O)CC(O)c1cccs1 + Fc1cc[c]cc1	99.6
C-H	O=C([CH]C(O)c1cccs1)Cc1ccc(F)cc1 + hydrogen atom ([H])	95.3
C-C	O=[C]Cc1ccc(F)cc1 + [CH2]C(O)c1cccs1	89.5
C-H	O=C([CH]c1ccc(F)cc1)CC(O)c1cccs1 + hydrogen atom ([H])	85.0
C-O	O=C(C[CH]c1cccs1)Cc1ccc(F)cc1 + hydroxyl radical ([OH])	82.3
C-H	O=C(C[C](O)c1cccs1)Cc1ccc(F)cc1 + hydrogen atom ([H])	80.6
C-C	O=[C]CC(O)c1cccs1 + [CH2]c1ccc(F)cc1	75.0
C-C	[CH2]C(=O)Cc1ccc(F)cc1 + O[CH]c1cccs1	72.2